Enthalpies of isomers of C11H20N2O, computed (gas phase, 298.15 K, machine-learned potential, ±1 kJ/mol)

| isomer | enthalpy above the lowest of these (kJ/mol) |
| --- | --- |
| C1CNCC[C@@H]2NC[C@H]3OCC[C@]23C1 | 89.4 |
| C1CNCC[C@@H]2NC[C@@H]3OCC[C@@]23C1 | 57.8 |
| C1CNCC[C@@H]2NC[C@H]3OCC[C@@]23C1 | 5.0 |
| C1CNCC[C@@H]2NC[C@@H]3OCC[C@]23C1 | 0.0 |